Conformers of C(=C/c1cccc(C2CC2)c1)/c1ccccc1, computed (isolated molecules, atoms numbered as in the SMILES, hydrogens last, ±0.4 kJ/mol)

conformer,shape,energy above the lowest (kJ/mol)
1,C1-C2-C3-C4 -143°; C6-C7-C8-C9 -146°; C2-C1-C12-C13 -137°,0.0
2,C1-C2-C3-C4 142°; C6-C7-C8-C9 35°; C2-C1-C12-C13 -40°,3.2
3,C1-C2-C3-C4 -144°; C6-C7-C8-C9 152°; C2-C1-C12-C13 44°,4.0
4,C1-C2-C3-C4 42°; C6-C7-C8-C9 -35°; C2-C1-C12-C13 -143°,4.3
5,C1-C2-C3-C4 42°; C6-C7-C8-C9 -143°; C2-C1-C12-C13 -144°,4.3